Isomers (computed, gas phase, 298.15 K)

C15H27BFNO4 (±1.3 kJ/mol)

isomer: ΔH relative to the lowest isomer listed (kJ/mol)
O/N=C/[C@@H]1CCC[C@H]([C@@H](O)[C@H]2CCCCC[C@@]2(F)B(O)O)C1: 2
O/N=C/[C@@H]1CCC[C@@H]([C@@H](O)[C@H]2CCCCC[C@]2(F)B(O)O)C1: 2
O/N=C/[C@@H]1CCC[C@@H]([C@H](O)[C@H]2CCCCC[C@]2(F)B(O)O)C1: 5
O/N=C/[C@@H]1CCC[C@H]([C@@H](O)[C@H]2CCCCC[C@]2(F)B(O)O)C1: 0

C13H22F2N2Si (±3 kJ/mol)

C[Si](C)(C)[C@@]1(C(F)F)CCCc2nc[nH]c2CC1: 0
CC(C)c1cc(NN)cc(C(F)F)c1[Si](C)(C)C: 102

C6H12O2S (±1.7 kJ/mol)

C[C@@]1(CO)COCSC1: 0
CO[C@@H]1CO[C@@H](SC)C1: 47